Reaction enthalpies from bond strengths (computed, gas phase, 298.15 K, bond dissociation enthalpies in kcal/mol, ±0.6 kcal/mol)

COc1ccc(C=CN(C)CCF)cc1 + ClCl -> COc1ccc(C=CN(C)CC(F)Cl)cc1 + Cl; broken C-H in COc1ccc(C=CN(C)CCF)cc1 99.7, Cl-Cl in ClCl 57.8; formed C-Cl in COc1ccc(C=CN(C)CC(F)Cl)cc1 86.0, H-Cl in Cl 103.0; ΔH 157.5 - 189.0 = -31.5 kcal/mol